Reaction energies, calculated (gas phase, 298.15 K, ±0.6 kcal/mol)

reaction	type	ΔH (kcal/mol)
CC(C)CC=CCOO + 1,3-butadiene (C=CC=C) ⇌ CC(C)CC1CC=CCC1COO	Diels-Alder reaction with 1,3-butadiene	-37.2
CC(C)CC=CCOO + hydrogen chloride (Cl) ⇌ CC(C)CCC(Cl)COO	addition of hydrogen chloride to the C=C bond	-14.3
C=CCCC(F)C(C)C + water (O) ⇌ CC(O)CCC(F)C(C)C	addition of water to the C=C bond	-12.3
C=CCCC(F)C(C)C + water (O) ⇌ CC(C)C(F)CCCCO	addition of water to the C=C bond	-7.7
C=Cc1csc(OC(C)=O)n1 + water (O) ⇌ CC(=O)Oc1nc(CCO)cs1	addition of water to the C=C bond	-8.3